# Proton affinities, computed (isolated molecules, 298.15 K, machine-learned potential, ±2 kJ/mol)

## C#Cc1cc(C(C)(C)C)ccn1

ion formed                 atom  proton affinity (kJ/mol)
C#Cc1cc(C(C)(C)C)cc[nH+]1  N     957

## C#Cc1cc(C(C)=O)ccn1

ion formed               atom  proton affinity (kJ/mol)
C#Cc1cc(C(C)=O)cc[nH+]1  N     921
C#Cc1cc(C(C)=[OH+])ccn1  O     813

## C#Cc1cc(C)ccn1

ion formed          atom  proton affinity (kJ/mol)
C#Cc1cc(C)cc[nH+]1  N     948